## Conformers of N[C@H]1CCN(c2ccccc2)C(=O)C1 (computed, isolated molecules, atoms numbered as in the SMILES, hydrogens last, ±0.1 kcal/mol)

| conformer | shape | energy above the lowest (kcal/mol) |
| --- | --- | --- |
| 1 | H15-N1-C2-C3 -174°; C4-N5-C6-C7 -146° | 0.00 |
| 2 | H15-N1-C2-C3 -175°; C4-N5-C6-C7 145° | 0.12 |
| 3 | H15-N1-C2-C3 178°; C4-N5-C6-C7 -32° | 0.49 |
| 4 | H15-N1-C2-C3 66°; C4-N5-C6-C7 -114° | 0.54 |
| 5 | H15-N1-C2-C3 -73°; C4-N5-C6-C7 33° | 0.98 |